Enthalpies of isomers (computed, gas phase, 298.15 K, ±0.2 kcal/mol)

C10H11FO2

isomer: ΔH relative to the lowest isomer listed (kcal/mol)
FC/C=C\OCOc1ccccc1: 0.8
FC/C=C/OCOc1ccccc1: 0.0

C10H12N2O2

COc1ccc(C/N=C\C(N)=O)cc1: 7.0
COc1ccc(C/N=C/C(N)=O)cc1: 0.0